## Calculated bond dissociation enthalpies (isolated molecules, 298.15 K, ±0.02 eV)

### C=CCOC(=O)CBr

bond	radicals formed	bond dissociation enthalpy (eV)
C-C	[CH]=C (vinyl radical) + [CH2]OC(=O)CBr	4.328
C-O	[CH2]C=C (allyl radical) + [O]C(=O)CBr	3.234
C-O	C=CC[O] + O=[C]CBr	4.245
C-C	C=CCO[C]=O + [CH2]Br	3.863
C-Br	[CH2]C(=O)OCC=C + [Br] (bromine atom)	2.731
C-H	[CH]=CCOC(=O)CBr + [H] (hydrogen atom)	4.833
C-H	C=[C]COC(=O)CBr + [H] (hydrogen atom)	4.764
C-H	C=C[CH]OC(=O)CBr + [H] (hydrogen atom)	3.629
C-H	C=CCOC(=O)[CH]Br + [H] (hydrogen atom)	4.040

### C=CCOC(=O)CC#CC

bond	radicals formed	bond dissociation enthalpy (eV)
C-C	[CH]=C (vinyl radical) + [CH2]OC(=O)CC#CC	4.316
C-O	[CH2]C=C (allyl radical) + CC#CCC([O])=O	3.192
C-O	C=CC[O] + CC#CC[C]=O	4.322
C-C	C=CCO[C]=O + [CH2]C#CC	3.457
C-C	[CH2]C(=O)OCC=C + [C]#CC	5.133
C-C	[C]#CCC(=O)OCC=C + [CH3] (methyl radical)	5.474
C-H	[CH]=CCOC(=O)CC#CC + [H] (hydrogen atom)	4.826
C-H	C=[C]COC(=O)CC#CC + [H] (hydrogen atom)	4.734
C-H	C=C[CH]OC(=O)CC#CC + [H] (hydrogen atom)	3.613
C-H	C=CCOC(=O)[CH]C#CC + [H] (hydrogen atom)	3.664
C-H	[CH2]C#CCC(=O)OCC=C + [H] (hydrogen atom)	3.955

### C=CCOC(=O)CC#N

bond	radicals formed	bond dissociation enthalpy (eV)
C-C	[CH]=C (vinyl radical) + [CH2]OC(=O)CC#N	4.349
C-O	[CH2]C=C (allyl radical) + N#CCC([O])=O	3.308
C-O	C=CC[O] + N#CC[C]=O	4.379
C-C	C=CCO[C]=O + [CH2]C#N	3.585
C-C	[CH2]C(=O)OCC=C + [C]#N	4.898
C-H	[CH]=CCOC(=O)CC#N + [H] (hydrogen atom)	4.832
C-H	C=[C]COC(=O)CC#N + [H] (hydrogen atom)	4.773
C-H	C=C[CH]OC(=O)CC#N + [H] (hydrogen atom)	3.633
C-H	C=CCOC(=O)[CH]C#N + [H] (hydrogen atom)	3.937

### C=CCOC(=O)CC(C)C

bond	radicals formed	bond dissociation enthalpy (eV)
C-C	[CH]=C (vinyl radical) + [CH2]OC(=O)CC(C)C	4.307
C-O	[CH2]C=C (allyl radical) + CC(C)CC([O])=O	3.196
C-O	C=CC[O] + CC(C)C[C]=O	4.342
C-C	C=CCO[C]=O + [CH2]C(C)C	4.077
C-C	[CH2]C(=O)OCC=C + C[CH]C (isopropyl radical)	3.678
C-C	C=CCOC(=O)C[CH]C + [CH3] (methyl radical)	3.874
C-H	[CH]=CCOC(=O)CC(C)C + [H] (hydrogen atom)	4.846
C-H	C=[C]COC(=O)CC(C)C + [H] (hydrogen atom)	4.753
C-H	C=C[CH]OC(=O)CC(C)C + [H] (hydrogen atom)	3.606
C-H	C=CCOC(=O)[CH]C(C)C + [H] (hydrogen atom)	4.098
C-H	C=CCOC(=O)C[C](C)C + [H] (hydrogen atom)	4.210
C-H	[CH2]C(C)CC(=O)OCC=C + [H] (hydrogen atom)	4.418

### C=CCOC(=O)CC(F)(F)F

bond	radicals formed	bond dissociation enthalpy (eV)
C-C	[CH]=C (vinyl radical) + [CH2]OC(=O)CC(F)(F)F	4.337
C-O	[CH2]C=C (allyl radical) + [O]C(=O)CC(F)(F)F	3.296
C-O	C=CC[O] + O=[C]CC(F)(F)F	4.349
C-C	C=CCO[C]=O + [CH2]C(F)(F)F	4.007
C-C	[CH2]C(=O)OCC=C + F[C](F)F	4.054
C-F	C=CCOC(=O)C[C](F)F + [F] (fluorine atom)	5.506
C-H	[CH]=CCOC(=O)CC(F)(F)F + [H] (hydrogen atom)	4.832
C-H	C=[C]COC(=O)CC(F)(F)F + [H] (hydrogen atom)	4.768
C-H	C=C[CH]OC(=O)CC(F)(F)F + [H] (hydrogen atom)	3.652
C-H	C=CCOC(=O)[CH]C(F)(F)F + [H] (hydrogen atom)	4.343

### C=CCOC(=O)CC1CCC1

bond	radicals formed	bond dissociation enthalpy (eV)
C-C	[CH]=C (vinyl radical) + [CH2]OC(=O)CC1CCC1	4.304
C-O	[CH2]C=C (allyl radical) + [O]C(=O)CC1CCC1	3.196
C-O	C=CC[O] + O=[C]CC1CCC1	4.335
C-C	C=CCO[C]=O + [CH2]C1CCC1	4.025
C-C	[CH2]C(=O)OCC=C + [CH]1CCC1	3.779
C-H	[CH]=CCOC(=O)CC1CCC1 + [H] (hydrogen atom)	4.844
C-H	C=[C]COC(=O)CC1CCC1 + [H] (hydrogen atom)	4.750
C-H	C=C[CH]OC(=O)CC1CCC1 + [H] (hydrogen atom)	3.601
C-H	C=CCOC(=O)[CH]C1CCC1 + [H] (hydrogen atom)	4.044
C-H	C=CCOC(=O)C[C]1CCC1 + [H] (hydrogen atom)	4.282
C-H	C=CCOC(=O)CC1[CH]CC1 + [H] (hydrogen atom)	4.356
C-H	C=CCOC(=O)CC1C[CH]C1 + [H] (hydrogen atom)	4.341

### C=CCOC(=O)CC1CO1

bond	radicals formed	bond dissociation enthalpy (eV)
C-C	[CH]=C (vinyl radical) + [CH2]OC(=O)CC1CO1	4.315
C-O	[CH2]C=C (allyl radical) + [O]C(=O)CC1CO1	3.240
C-O	C=CC[O] + O=[C]CC1CO1	4.354
C-C	C=CCO[C]=O + [CH2]C1CO1	3.921
C-C	[CH2]C(=O)OCC=C + [CH]1CO1	3.980
C-H	[CH]=CCOC(=O)CC1CO1 + [H] (hydrogen atom)	4.826
C-H	C=[C]COC(=O)CC1CO1 + [H] (hydrogen atom)	4.756
C-H	C=C[CH]OC(=O)CC1CO1 + [H] (hydrogen atom)	3.615
C-H	C=CCOC(=O)[CH]C1CO1 + [H] (hydrogen atom)	4.019
C-H	C=CCOC(=O)C[C]1CO1 + [H] (hydrogen atom)	4.494
C-H	C=CCOC(=O)CC1[CH]O1 + [H] (hydrogen atom)	4.499

### C=CCOC(=O)CCC

bond	radicals formed	bond dissociation enthalpy (eV)
C-C	[CH]=C (vinyl radical) + [CH2]OC(=O)CCC	4.304
C-O	[CH2]C=C (allyl radical) + CCCC([O])=O	3.195
C-O	C=CC[O] + CCC[C]=O	4.338
C-C	C=CCO[C]=O + [CH2]CC	4.061
C-C	[CH2]C(=O)OCC=C + [CH2]C (ethyl radical)	3.712
C-C	[CH2]CC(=O)OCC=C + [CH3] (methyl radical)	3.889
C-H	[CH]=CCOC(=O)CCC + [H] (hydrogen atom)	4.824
C-H	C=[C]COC(=O)CCC + [H] (hydrogen atom)	4.750
C-H	C=C[CH]OC(=O)CCC + [H] (hydrogen atom)	3.603
C-H	C=CCOC(=O)[CH]CC + [H] (hydrogen atom)	4.085
C-H	C=CCOC(=O)C[CH]C + [H] (hydrogen atom)	4.317
C-H	[CH2]CCC(=O)OCC=C + [H] (hydrogen atom)	4.407